Computed heats of reaction (isolated molecules, 298.15 K, machine-learned potential, ±3 kJ/mol)

| reaction | type | reaction enthalpy (kJ/mol) | Gibbs energy of reaction (kJ/mol) |
| --- | --- | --- | --- |
| N#Cc1ccc(N2CC2)cc1 + C ⇌ C#N + Cc1ccc(N2CC2)cc1 | exchange of groups with methane | 43 | 39 |
| CCc1ccccc1C=O + O[N+](=O)[O-] ⇌ CCc1c(C=O)cccc1[N+](=O)[O-] + O | nitration of the aromatic ring with nitric acid | -108 | -101 |
| COc1cc(N(C)C)oc1Cc1ccccc1 + C ⇌ COc1cc(N(C)C)oc1C + Cc1ccccc1 | exchange of groups with methane | 12 | -3 |
| CC(C)(C)CC(=O)OCS + ClCl ⇌ CC(C)(C)C(Cl)C(=O)OCS + Cl | chlorination of a saturated carbon | -109 | -106 |
| COCC(=O)c1cccc(Cc2ccccc2)c1 + C#N ⇌ COCC(O)(C#N)c1cccc(Cc2ccccc2)c1 | addition of hydrogen cyanide to the carbonyl group | -47 | 0 |
| Nc1ccc(CC(=O)CO)cc1 + O ⇌ Nc1ccc(CC(O)(O)CO)cc1 | hydration of the carbonyl group | -32 | 18 |
| Cc1ccc(C2NC(=O)C2CN)cc1 + ClCl ⇌ Cc1ccc(C2(Cl)NC(=O)C2CN)cc1 + Cl | chlorination of a saturated carbon | -123 | -119 |